Bond dissociation enthalpy by substituent (computed, gas phase, 298.15 K, from a machine-learned potential, ±0.5 kcal/mol)

substituent: molecule | product | bond dissociation enthalpy (kcal/mol)
H: O=C(O)CCCO | [O]CCCC(=O)O + [H] | 105.1
methyl: CC(O)CCC(=O)O | CC([O])CCC(=O)O + [H] | 105.9
phenyl: O=C(O)CCC(O)c1ccccc1 | [O]C(CCC(=O)O)c1ccccc1 + [H] | 106.1
hydroxy: O=C(O)CCC(O)O | [O]C(O)CCC(=O)O + [H] | 106.3
4-nitrophenyl: O=C(O)CCC(O)c1ccc([N+](=O)[O-])cc1 | [O]C(CCC(=O)O)c1ccc([N+](=O)[O-])cc1 + [H] | 106.4
propynyl: CC#CC(O)CCC(=O)O | CC#CC([O])CCC(=O)O + [H] | 106.8
hydroxymethyl: O=C(O)CCC(O)CO | [O]C(CO)CCC(=O)O + [H] | 107.0
amino: NC(O)CCC(=O)O | NC([O])CCC(=O)O + [H] | 107.2
fluoromethyl: O=C(O)CCC(O)CF | [O]C(CF)CCC(=O)O + [H] | 107.9
acetoxy: CC(=O)OC(O)CCC(=O)O | CC(=O)OC([O])CCC(=O)O + [H] | 109.0
carboxy: O=C(O)CCC(O)C(=O)O | [O]C(CCC(=O)O)C(=O)O + [H] | 109.5